**Enthalpies of isomers of C13H27N2OPS, calculated (isolated molecules, 298.15 K, ±1.2 kJ/mol)**

| isomer | relative enthalpy (kJ/mol) |
| --- | --- |
| CN(C)[C@]1(P(C)C)CC[C@H]2[C@H](CSC[C@H]2NO)C1 | 0 |
| CN(C)[C@]1(P(C)C)CC[C@@H]2[C@H](CSC[C@H]2NO)C1 | 2 |
| CN(C)[C@]1(P(C)C)CC[C@@H]2[C@H](CSC[C@@H]2NO)C1 | 4 |
| CN(C)[C@]1(P(C)C)CC[C@H]2[C@@H](CSC[C@H]2NO)C1 | 8 |